Isomers (computed, gas phase, 298.15 K)

C11H20N6O4 (±1.3 kJ/mol):

isomer                                             relative enthalpy (kJ/mol)
C[C@@H](CC[C@H]1OCOC[C@@H]1N(C)N)n1nnc(C(=O)O)n1   0.0
C[C@@H](CC[C@@H]1OCOC[C@H]1N(C)N)n1nnc(C(=O)O)n1   0.9
C[C@@H](CC[C@H]1OCOC[C@H]1N(C)N)n1nnc(C(=O)O)n1    4.5
C[C@@H](CC[C@@H]1OCOC[C@@H]1N(C)N)n1nnc(C(=O)O)n1  17.1

C9H11NO2SSi (±3 kJ/mol):

isomer                           relative enthalpy (kJ/mol)
C[S@@](=O)[SiH2]OCc1ccc(C#N)cc1  0.0
CS(=O)(=O)C[SiH2]c1ccc(C#N)cc1   24.0

C7H15BO2 (±1.9 kJ/mol):

isomer                 relative enthalpy (kJ/mol)
C/C(=C\C(C)(C)C)B(O)O  0.0
CC(=O)OCBC(C)(C)C      288.0

C10H14O2 (±0.9 kJ/mol):

isomer                          relative enthalpy (kJ/mol)
C#CC[C@@H]1CC[C@@H](C(=O)OC)C1  0.0
C#CC[C@@H]1CC[C@H](C(=O)OC)C1   0.8